**Geometry and vibrations (computed, gas phase, Å, at the energy minimum)**

C#C[C@]1(C(F)(F)/N=C\c2ccc(S(C)(=O)=O)o2)CCCCO1, C14H15F2NO4S:

Vibrational wavenumbers, cm⁻¹: 15, 30, 50, 58, 70, 100, 106, 111, 124, 144, 151, 175, 205, 237, 250, 260, 280, 300, 323, 326, 343, 359, 385, 413, 427, 444, 465, 502, 535, 540, 552, 579, 588, 598, 651, 654, 675, 678, 687, 697, 781, 835, 838, 844, 862, 898, 914, 934, 953, 958, 968, 977, 983, 988, 1012, 1049, 1057, 1072, 1106, 1134, 1149, 1170, 1176, 1184, 1197, 1217, 1237, 1243, 1270, 1296, 1307, 1336, 1354, 1368, 1377, 1384, 1394, 1398, 1415, 1448, 1459, 1463, 1482, 1491, 1500, 1515, 1519, 1609, 1693, 2170, 3017, 3040, 3042, 3060, 3060, 3090, 3098, 3120, 3127, 3128, 3166, 3179, 3277, 3300, 3460
Zero-point energy: 174.7 kcal/mol
Entropy at 298.15 K (vibrations below 60 cm^-1 counted as 60): 625.2 J/(mol K)
Rotational constants (GHz): 0.902, 0.098, 0.097

37
C14H15F2NO4S
N 0.4664 -0.1329 -0.9593
C -3.9795 -1.4526 -0.4604
F 0.4461 -0.4769 1.3145
C -1.9158 -0.7531 -0.5118
C 2.1720 0.8838 0.4502
O -6.4110 -2.0802 -0.0899
H 4.4376 -2.0712 0.0959
C 2.4857 1.9353 -0.6205
H 3.2204 3.9074 1.1923
H 4.9210 3.4525 1.3007
O 2.2726 1.4326 1.7485
C -2.4184 -0.4050 0.7130
C 3.0453 -0.2944 0.2994
C 0.7108 0.4219 0.3338
C -3.7617 -0.8654 0.7475
C 3.7922 -1.2332 0.1911
C 3.9224 3.0806 1.0672
H 2.4324 1.4706 -1.6025
H -4.4806 -0.7777 1.5420
H 4.3053 1.1737 2.0034
C -0.6743 -0.6212 -1.2600
O -2.8825 -1.3984 -1.2418
C -4.9481 -3.9033 -1.2427
C 3.5588 1.9741 2.0375
H -4.7365 -4.2910 -0.2508
C 3.8540 2.5547 -0.3615
H -1.8913 0.1159 1.4891
S -5.4193 -2.2102 -1.1109
H 4.0362 3.3539 -1.0792
H -0.7638 -1.0193 -2.2679
H -4.0821 -3.9729 -1.8954
H 4.6295 1.8002 -0.5125
F -0.1052 1.4862 0.5547
H 3.4866 2.3380 3.0592
H 1.7134 2.7034 -0.5574
O -5.6394 -1.7096 -2.4297
H -5.7989 -4.4165 -1.6857

C#C[C@]1(C(N)=O)CCCCCC[C@H]1Cl, C11H16ClNO:

Vibrational wavenumbers, cm⁻¹: 75, 92, 109, 135, 145, 154, 173, 218, 232, 242, 298, 326, 357, 369, 412, 429, 436, 468, 491, 513, 538, 591, 635, 647, 660, 688, 722, 738, 765, 810, 823, 848, 900, 939, 979, 995, 1027, 1046, 1077, 1106, 1119, 1140, 1146, 1168, 1200, 1224, 1260, 1279, 1290, 1318, 1323, 1338, 1357, 1370, 1389, 1398, 1406, 1410, 1419, 1482, 1485, 1495, 1500, 1515, 1531, 1629, 1783, 2157, 3019, 3024, 3040, 3046, 3057, 3059, 3062, 3088, 3089, 3098, 3102, 3112, 3133, 3456, 3587, 3715
Zero-point energy: 160.1 kcal/mol
Entropy at 298.15 K (vibrations below 60 cm^-1 counted as 60): 484.2 J/(mol K)
Rotational constants (GHz): 0.818, 0.571, 0.451

30
C11H16ClNO
O -0.0165 -1.5150 3.0877
H -0.3698 2.6967 1.1397
H 1.2977 2.9969 -0.9771
C 0.8330 2.1050 -1.4050
H -1.0757 1.1214 -1.3638
C -0.7331 1.7900 0.6486
H -1.2974 -3.2035 0.7982
C -2.6131 -1.0780 -0.5205
H 2.2191 0.9466 -0.2033
C -0.5819 1.9524 -0.8609
H 1.0280 0.7594 1.4103
H -1.8022 1.7362 0.8663
H -0.3911 0.5957 2.3790
H 0.5475 -2.2996 -0.5113
H -0.8623 -3.7155 2.3777
C -1.5669 -0.9146 0.0578
C 1.1405 -0.4662 -1.4249
C -0.0478 0.6130 1.3469
H 1.8182 -1.0794 -2.0187
C 1.7743 0.9142 -1.1952
H -3.5392 -1.1883 -1.0289
Cl 2.3447 -1.5546 0.7453
C -0.3451 -1.8143 1.9633
C 0.8284 -1.3006 -0.1855
H 2.6107 1.0275 -1.8853
H 0.2184 -0.3821 -2.0045
C -0.2910 -0.8015 0.7765
N -0.7284 -3.0751 1.6154
H 0.7491 2.2919 -2.4787
H -1.1481 2.8414 -1.1492

C#C[C@]1(C(N)=O)CCc2cccnc21, C11H10N2O:

Vibrational wavenumbers, cm⁻¹: 43, 74, 93, 126, 138, 196, 266, 307, 349, 357, 400, 428, 445, 470, 501, 531, 579, 587, 617, 643, 651, 655, 708, 744, 772, 804, 808, 872, 937, 962, 984, 997, 1034, 1068, 1088, 1107, 1126, 1163, 1175, 1213, 1237, 1257, 1290, 1316, 1334, 1348, 1361, 1456, 1480, 1494, 1498, 1628, 1633, 1640, 1770, 2174, 3052, 3078, 3105, 3153, 3181, 3186, 3210, 3465, 3568, 3716
Zero-point energy: 118.1 kcal/mol
Entropy at 298.15 K (vibrations below 60 cm^-1 counted as 60): 450.7 J/(mol K)
Rotational constants (GHz): 1.070, 0.632, 0.567

24
C11H10N2O
C -0.6556 -2.3856 2.4064
C 0.6533 -0.6382 -1.9061
H -0.8179 -2.2407 -1.5496
C -0.6405 -1.7180 1.4035
N 0.3620 1.0895 1.3131
C 1.9985 2.3545 0.0842
H -0.6708 -2.9687 3.2932
H 2.6698 3.2005 0.0714
N -2.5607 0.3747 0.8354
C 0.3108 0.2774 0.2658
H 0.7029 -2.4006 -0.6488
C 1.2144 2.1174 1.2081
C -2.0412 -0.4025 -0.1392
H -1.9739 0.6918 1.5894
H 1.5110 -1.0404 -2.4427
C -0.0367 -1.6971 -1.0275
C 1.9005 1.5020 -1.0127
H 1.2689 2.7796 2.0619
H 2.4891 1.6744 -1.9036
O -2.6122 -0.6691 -1.1768
H -3.4358 0.8319 0.6577
C 1.0268 0.4308 -0.9185
H -0.0456 -0.2367 -2.6420
C -0.6168 -0.9269 0.1775

C#C[C@]1(C(N)=O)CSC[C@H](C(=O)Nc2ncn[nH]2)[C@H](F)[C@H]1NO, C12H15FN6O3S:

Vibrational wavenumbers, cm⁻¹: 27, 33, 49, 73, 84, 100, 110, 123, 132, 134, 154, 163, 181, 202, 229, 244, 265, 307, 321, 328, 339, 350, 367, 377, 395, 406, 428, 453, 496, 500, 529, 548, 593, 601, 623, 631, 651, 664, 670, 691, 706, 713, 715, 750, 761, 780, 797, 847, 858, 872, 885, 904, 926, 973, 978, 1022, 1036, 1045, 1061, 1080, 1094, 1104, 1109, 1115, 1137, 1190, 1219, 1226, 1238, 1271, 1277, 1293, 1298, 1305, 1312, 1337, 1342, 1362, 1382, 1398, 1417, 1429, 1436, 1451, 1468, 1519, 1521, 1581, 1625, 1644, 1726, 1756, 2164, 3029, 3061, 3063, 3071, 3125, 3132, 3140, 3276, 3453, 3502, 3538, 3593, 3649, 3726, 3814
Zero-point energy: 181.8 kcal/mol
Entropy at 298.15 K (vibrations below 60 cm^-1 counted as 60): 634.0 J/(mol K)
Rotational constants (GHz): 0.409, 0.171, 0.154

38
C12H15FN6O3S
C -0.3433 -0.7536 1.8856
H -0.4358 -1.5821 -4.0595
H 3.6044 4.8749 1.6011
H -0.1218 -2.3404 0.4487
H 1.1382 0.5656 -1.9768
H 0.2959 3.2129 3.2554
C -2.3634 -1.2846 -0.7847
H -2.2445 -0.3929 2.7972
C -0.6497 -2.3847 -2.1905
N 1.1291 3.3367 2.7057
C 0.0434 -0.4554 -0.6285
N 1.3103 -0.1037 -1.2341
H -2.3089 -2.2806 -0.3488
H -0.3668 0.5030 -0.3046
C -1.8667 -0.8825 1.9031
H 1.7247 0.6180 0.9840
C -1.2865 0.0047 -2.5961
H -1.6157 1.6513 -4.1218
O 1.8530 -1.2377 -1.9187
H -2.1466 -1.9352 1.9369
S -2.7576 -0.1093 0.5281
N 1.1995 1.1623 1.6565
O -0.5970 1.3380 3.0172
O -0.5505 -3.3655 -1.4756
C -1.0526 -1.0219 -1.5795
C 1.6865 2.4364 1.8867
C 0.2660 -1.3399 0.6213
N -0.5092 -2.4314 -3.5303
C 2.8277 4.1730 1.8466
H 0.0320 -1.3610 2.7163
N 1.8636 4.4785 2.6908
C 0.0620 0.6789 2.2281
C -1.4491 0.8818 -3.4082
N 2.7700 2.9196 1.3152
H 2.5483 -1.5270 -1.3212
H -0.1271 -3.2775 -3.9131
H -3.2004 -1.2685 -1.4803
F 1.6386 -1.5002 0.8478